## Bond lengths and angles of C=C/C=C(/C=O)C(=O)c1ccc(C)cc1 (calculated, gas phase, atoms numbered as in the SMILES, hydrogens last)

| bond | length (Å) |
| --- | --- |
| C1=C2 | 1.340 |
| C2-C3 | 1.448 |
| C3=C4 | 1.349 |
| C4-C5 | 1.472 |
| C5=O6 | 1.210 |
| C4-C7 | 1.503 |
| C7=O8 | 1.217 |
| C7-C9 | 1.483 |
| C9:C10 | 1.396 |
| C10:C11 | 1.385 |
| C11:C12 | 1.397 |
| C12-C13 | 1.501 |
| C12:C14 | 1.394 |
| C14:C15 | 1.388 |
| C15:C9 | 1.394 |
| C1-H16 | 1.080 |
| C1-H17 | 1.082 |
| C2-H18 | 1.081 |
| C3-H19 | 1.087 |
| C5-H20 | 1.106 |
| C10-H21 | 1.081 |
| C11-H22 | 1.082 |
| C13-H23 | 1.088 |
| C13-H24 | 1.088 |
| C13-H25 | 1.091 |
| C14-H26 | 1.082 |
| C15-H27 | 1.081 |

| angle | value (degrees) |
| --- | --- |
| C1-C2-C3 | 121.5 |
| C2-C3-C4 | 126.4 |
| C3-C4-C5 | 117.8 |
| C3-C4-C7 | 122.3 |
| C5-C4-C7 | 119.7 |
| C4-C5-O6 | 124.8 |
| C4-C7-O8 | 119.5 |
| C4-C7-C9 | 118.6 |
| O8-C7-C9 | 121.8 |
| C7-C9-C10 | 118.7 |
| C7-C9-C15 | 122.0 |
| C10-C9-C15 | 119.3 |
| C9-C10-C11 | 120.1 |
| C10-C11-C12 | 120.9 |